**Bond strengths of NC(=O)CCC=O, computed (gas phase, 298.15 K, ±0.4 kcal/mol)**

bond: radicals formed, bond dissociation enthalpy (kcal/mol)
C-N: [NH2] + O=[C]CCC=O, 99.9
C-C: N[C]=O + [CH2]CC=O, 88.5
C-C: [CH2]C(N)=O + [CH2]C=O, 81.1
C-C: [CH2]CC(N)=O + [CH]=O, 85.2
N-H: [NH]C(=O)CCC=O + [H], 112.1
C-H: NC(=O)[CH]CC=O + [H], 95.5
C-H: NC(=O)C[CH]C=O + [H], 90.2
C-H: NC(=O)CC[C]=O + [H], 90.3